Conformers, computed (gas phase, atoms numbered as in the SMILES, hydrogens last, from a machine-learned potential, ±0.1 kcal/mol):

N[C@H]1CC[C@H](Cc2ccccc2)C1:

conformer: shape | ΔE (kcal/mol)
1: H14-N1-C2-C3 -176°; C4-C5-C6-C7 178°; C5-C6-C7-C8 -74° | 0.00
2: H14-N1-C2-C3 -177°; C4-C5-C6-C7 64°; C5-C6-C7-C8 72° | 0.25
3: H14-N1-C2-C3 -56°; C4-C5-C6-C7 63°; C5-C6-C7-C8 -102° | 0.80
4: H14-N1-C2-C3 67°; C4-C5-C6-C7 61°; C5-C6-C7-C8 -103° | 0.80
5: H14-N1-C2-C3 65°; C4-C5-C6-C7 -64°; C5-C6-C7-C8 -89° | 0.82

N[C@H]1CC[C@@H](Cc2ccccc2)C1:

1: H14-N1-C2-C3 -177°; C4-C5-C6-C7 -176°; C5-C6-C7-C8 -107° | 0.00
2: H14-N1-C2-C3 62°; C4-C5-C6-C7 -178°; C5-C6-C7-C8 80° | 0.53
3: H14-N1-C2-C3 -65°; C4-C5-C6-C7 -177°; C5-C6-C7-C8 -100° | 0.53
4: H14-N1-C2-C3 179°; C4-C5-C6-C7 -64°; C5-C6-C7-C8 -76° | 0.71
5: H14-N1-C2-C3 51°; C4-C5-C6-C7 61°; C5-C6-C7-C8 -88° | 1.01

CN(C)[C@H](Cl)CCCO:

1: C1-N2-C4-Cl5 56°; N2-C4-C6-C7 -86°; C4-C6-C7-C8 50°; C6-C7-C8-O9 51°; C7-C8-O9-H23 -79°; hydrogen bond O9-H···N2 2.08 Å | 0.00
2: C1-N2-C4-Cl5 66°; N2-C4-C6-C7 -56°; C4-C6-C7-C8 -176°; C6-C7-C8-O9 63°; C7-C8-O9-H23 -179° | 0.01
3: C1-N2-C4-Cl5 66°; N2-C4-C6-C7 -56°; C4-C6-C7-C8 -175°; C6-C7-C8-O9 -65°; C7-C8-O9-H23 74° | 0.28
4: C1-N2-C4-Cl5 -66°; N2-C4-C6-C7 -64°; C4-C6-C7-C8 80°; C6-C7-C8-O9 59°; C7-C8-O9-H23 177° | 0.29
5: C1-N2-C4-Cl5 66°; N2-C4-C6-C7 -54°; C4-C6-C7-C8 -58°; C6-C7-C8-O9 -61°; C7-C8-O9-H23 67° | 0.78

C=C/C=C(/OC(F)(F)F)C(=O)c1ccc(C)cc1:

1: C1-C2-C3-C4 -180°; C3-C4-O5-C6 102°; C4-O5-C6-F7 55°; C3-C4-C10-O11 -35°; C4-C10-C12-C13 161° | 0.00
2: C1-C2-C3-C4 180°; C3-C4-O5-C6 -103°; C4-O5-C6-F7 -55°; C3-C4-C10-O11 35°; C4-C10-C12-C13 24° | 0.01
3: C1-C2-C3-C4 179°; C3-C4-O5-C6 108°; C4-O5-C6-F7 174°; C3-C4-C10-O11 129°; C4-C10-C12-C13 160° | 1.45

C=C/C=C(\OC(F)(F)F)C(=O)c1ccc(C)cc1:

1: C1-C2-C3-C4 180°; C3-C4-O5-C6 101°; C4-O5-C6-F7 54°; C3-C4-C10-O11 -25°; C4-C10-C12-C13 156° | 0.00
2: C1-C2-C3-C4 -180°; C3-C4-O5-C6 104°; C4-O5-C6-F7 172°; C3-C4-C10-O11 149°; C4-C10-C12-C13 148° | 0.53
3: C1-C2-C3-C4 179°; C3-C4-O5-C6 131°; C4-O5-C6-F7 -130°; C3-C4-C10-O11 151°; C4-C10-C12-C13 148° | 1.44
4: C1-C2-C3-C4 -178°; C3-C4-O5-C6 100°; C4-O5-C6-F7 119°; C3-C4-C10-O11 -158°; C4-C10-C12-C13 -145° | 1.96

O=C(O)[C@H]1O[C@H]2Cc3ccccc3[C@@H]2[C@@H]1F:

1: O1-C2-O3-H17 179°; O1-C2-C4-O5 -178°; hydrogen bond O3-H···O5 1.89 Å | 0.00
2: O1-C2-O3-H17 -1°; O1-C2-C4-O5 -29° | 2.15
3: O1-C2-O3-H17 2°; O1-C2-C4-O5 -104° | 2.38
4: O1-C2-O3-H17 -1°; O1-C2-C4-O5 177° | 2.63
5: O1-C2-O3-H17 176°; O1-C2-C4-O5 -34° | 7.17